## Calculated electron affinities of radicals (isolated molecules, 298.15 K, ±3 kJ/mol)

radical,anion,electron affinity (kJ/mol)
COC(=O)Sc1cc(C#CF)c(B([O])O)nc1C(F)(F)OCCN,COC(=O)Sc1cc(C#CF)c(B([O-])O)nc1C(F)(F)OCCN,330.5
COC(=O)Sc1cc(C#CF)c(B(O)O)nc1C(F)(F)OCC[NH],COC(=O)Sc1cc(C#CF)c(B(O)O)nc1C(F)(F)OCC[NH-],142.4